Bond dissociation enthalpy by substituent, computed (isolated molecules, 298.15 K, from a machine-learned potential, ±0.5 kcal/mol)

substituent,molecule,product,bond dissociation enthalpy (kcal/mol)
vinyl,C=CCC#CCO,[CH2]C=C + [C]#CCO,110.1
ethynyl,C#CCC#CCO,C#C[CH2] + [C]#CCO,110.8
phenyl,OCC#CCc1ccccc1,[C]#CCO + [CH2]c1ccccc1,111.6
cyano,N#CCC#CCO,[CH2]C#N + [C]#CCO,114.0
dimethylamino,CN(C)CC#CCO,[CH2]N(C)C + [C]#CCO,115.8
methylthio,CSCC#CCO,[CH2]SC + [C]#CCO,116.3
formyl,O=CCC#CCO,[CH2]C=O + [C]#CCO,116.4
acetamido,CC(=O)NCC#CCO,[CH2]NC(C)=O + [C]#CCO,116.5
mercapto,OCC#CCS,[C]#CCO + [CH2]S,116.6
amino,NCC#CCO,[CH2]N + [C]#CCO,116.8
acetyl,CC(=O)CC#CCO,[CH2]C(C)=O + [C]#CCO,118.2
carboxy,O=C(O)CC#CCO,[CH2]C(=O)O + [C]#CCO,118.8
methoxycarbonyl,COC(=O)CC#CCO,[CH2]C(=O)OC + [C]#CCO,119.0
hydroxy,OCC#CCO,[CH2]O + [C]#CCO,119.4
methoxy,COCC#CCO,[CH2]OC + [C]#CCO,119.4
chloro,OCC#CCCl,[C]#CCO + [CH2]Cl,120.2
nitro,O=[N+]([O-])CC#CCO,[CH2][N+](=O)[O-] + [C]#CCO,120.5
acetoxy,CC(=O)OCC#CCO,[CH2]OC(C)=O + [C]#CCO,121.4
bromo,OCC#CCBr,[C]#CCO + [CH2]Br,122.0
cyclopropyl,OCC#CCC1CC1,[C]#CCO + [CH2]C1CC1,122.0
carbamoyl,NC(=O)CC#CCO,[CH2]C(N)=O + [C]#CCO,122.2
fluoro,OCC#CCF,[C]#CCO + [CH2]F,123.3
methyl,CCC#CCO,[CH2]C + [C]#CCO,124.4
ethyl,CCCC#CCO,[CH2]CC + [C]#CCO,125.0
trifluoromethyl,OCC#CCC(F)(F)F,[C]#CCO + [CH2]C(F)(F)F,125.6
isopropyl,CC(C)CC#CCO,[CH2]C(C)C + [C]#CCO,125.6
H,CC#CCO,[CH3] + [C]#CCO,125.8
aminomethyl,NCCC#CCO,[CH2]CN + [C]#CCO,126.1
methylsulfonyl,CS(=O)(=O)CC#CCO,[CH2]S(C)(=O)=O + [C]#CCO,126.2
hydroxymethyl,OCC#CCCO,[C]#CCO + [CH2]CO,126.2
benzyl,OCC#CCCc1ccccc1,[C]#CCO + [CH2]Cc1ccccc1,126.3
tert-butyl,CC(C)(C)CC#CCO,[CH2]C(C)(C)C + [C]#CCO,126.6

substituent,molecule,product,bond dissociation enthalpy (kcal/mol)
vinyl,C=CC1CN(S(C)(=O)=O)CCO1,C=C[C]1CN(S(C)(=O)=O)CCO1 + [H],83.9
phenyl,CS(=O)(=O)N1CCOC(c2ccccc2)C1,CS(=O)(=O)N1CCO[C](c2ccccc2)C1 + [H],87.6
ethynyl,C#CC1CN(S(C)(=O)=O)CCO1,C#C[C]1CN(S(C)(=O)=O)CCO1 + [H],87.7
cyano,CS(=O)(=O)N1CCOC(C#N)C1,CS(=O)(=O)N1CCO[C](C#N)C1 + [H],89.9
dimethylamino,CN(C)C1CN(S(C)(=O)=O)CCO1,CN(C)[C]1CN(S(C)(=O)=O)CCO1 + [H],92.9
methylthio,CSC1CN(S(C)(=O)=O)CCO1,CS[C]1CN(S(C)(=O)=O)CCO1 + [H],93.1
amino,CS(=O)(=O)N1CCOC(N)C1,CS(=O)(=O)N1CCO[C](N)C1 + [H],95.4
mercapto,CS(=O)(=O)N1CCOC(S)C1,CS(=O)(=O)N1CCO[C](S)C1 + [H],95.5
hydroxy,CS(=O)(=O)N1CCOC(O)C1,CS(=O)(=O)N1CCO[C](O)C1 + [H],95.6
acetamido,CC(=O)NC1CN(S(C)(=O)=O)CCO1,CC(=O)N[C]1CN(S(C)(=O)=O)CCO1 + [H],95.9
benzyl,CS(=O)(=O)N1CCOC(Cc2ccccc2)C1,CS(=O)(=O)N1CCO[C](Cc2ccccc2)C1 + [H],96.0
methoxy,COC1CN(S(C)(=O)=O)CCO1,CO[C]1CN(S(C)(=O)=O)CCO1 + [H],96.1
bromo,CS(=O)(=O)N1CCOC(Br)C1,CS(=O)(=O)N1CCO[C](Br)C1 + [H],96.4
cyclopropyl,CS(=O)(=O)N1CCOC(C2CC2)C1,CS(=O)(=O)N1CCO[C](C2CC2)C1 + [H],96.6
tert-butyl,CC(C)(C)C1CN(S(C)(=O)=O)CCO1,CC(C)(C)[C]1CN(S(C)(=O)=O)CCO1 + [H],96.7
methyl,CC1CN(S(C)(=O)=O)CCO1,C[C]1CN(S(C)(=O)=O)CCO1 + [H],96.7
ethyl,CCC1CN(S(C)(=O)=O)CCO1,CC[C]1CN(S(C)(=O)=O)CCO1 + [H],96.9
isopropyl,CC(C)C1CN(S(C)(=O)=O)CCO1,CC(C)[C]1CN(S(C)(=O)=O)CCO1 + [H],97.1
aminomethyl,CS(=O)(=O)N1CCOC(CN)C1,CS(=O)(=O)N1CCO[C](CN)C1 + [H],97.2
hydroxymethyl,CS(=O)(=O)N1CCOC(CO)C1,CS(=O)(=O)N1CCO[C](CO)C1 + [H],97.5
trifluoromethyl,CS(=O)(=O)N1CCOC(C(F)(F)F)C1,CS(=O)(=O)N1CCO[C](C(F)(F)F)C1 + [H],97.5
H,CS(=O)(=O)N1CCOCC1,CS(=O)(=O)N1C[CH]OCC1 + [H],97.9
chloro,CS(=O)(=O)N1CCOC(Cl)C1,CS(=O)(=O)N1CCO[C](Cl)C1 + [H],98.8
acetoxy,CC(=O)OC1CN(S(C)(=O)=O)CCO1,CC(=O)O[C]1CN(S(C)(=O)=O)CCO1 + [H],99.1
fluoro,CS(=O)(=O)N1CCOC(F)C1,CS(=O)(=O)N1CCO[C](F)C1 + [H],99.5

substituent,molecule,product,bond dissociation enthalpy (kcal/mol)
2-thienyl,Cc1ccc(CC(CO)c2cccs2)cc1,[CH2]c1ccc(C)cc1 + OC[CH]c1cccs1,64.6
ethynyl,C#CC(CO)Cc1ccc(C)cc1,C#C[CH]CO + [CH2]c1ccc(C)cc1,68.1
dimethylphosphino,Cc1ccc(CC(CO)P(C)C)cc1,[CH2]c1ccc(C)cc1 + CP(C)[CH]CO,72.7
isopropyl,Cc1ccc(CC(CO)C(C)C)cc1,[CH2]c1ccc(C)cc1 + CC(C)[CH]CO,75.6
2-hydroxyethyl,Cc1ccc(CC(CO)CCO)cc1,[CH2]c1ccc(C)cc1 + OC[CH]CCO,76.4
cyclobutyl,Cc1ccc(CC(CO)C2CCC2)cc1,[CH2]c1ccc(C)cc1 + OC[CH]C1CCC1,76.7
allyl,C=CCC(CO)Cc1ccc(C)cc1,C=CC[CH]CO + [CH2]c1ccc(C)cc1,77.5
H,Cc1ccc(CCCO)cc1,[CH2]c1ccc(C)cc1 + [CH2]CO,77.8
aminomethyl,Cc1ccc(CC(CN)CO)cc1,[CH2]c1ccc(C)cc1 + NC[CH]CO,78.2